Calculated bond dissociation enthalpies of CP(C)COC1CCCC1[N+](=O)[O-] (isolated molecules, 298.15 K, some bonds left out, ±2 kJ/mol)

{"bond": "C-P", "radicals_formed": "C[P]C + [CH2]OC1CCCC1[N+](=O)[O-]", "bond_dissociation_enthalpy_kj_per_mol": 288.8}
{"bond": "C-P", "radicals_formed": "[CH3] + C[P]COC1CCCC1[N+](=O)[O-]", "bond_dissociation_enthalpy_kj_per_mol": 314.9}
{"bond": "C-O", "radicals_formed": "CP(C)C[O] + O=[N+]([O-])C1[CH]CCC1", "bond_dissociation_enthalpy_kj_per_mol": 321.3}
{"bond": "C-O", "radicals_formed": "[CH2]P(C)C + [O]C1CCCC1[N+](=O)[O-]", "bond_dissociation_enthalpy_kj_per_mol": 336.2}
{"bond": "C-H", "radicals_formed": "CP(C)[CH]OC1CCCC1[N+](=O)[O-] + [H]", "bond_dissociation_enthalpy_kj_per_mol": 385.7}
{"bond": "C-H", "radicals_formed": "CP(C)CO[C]1CCCC1[N+](=O)[O-] + [H]", "bond_dissociation_enthalpy_kj_per_mol": 389.8}
{"bond": "C-H", "radicals_formed": "CP(C)COC1CCC[C]1[N+](=O)[O-] + [H]", "bond_dissociation_enthalpy_kj_per_mol": 397.1}
{"bond": "C-H", "radicals_formed": "CP(C)COC1CC[CH]C1[N+](=O)[O-] + [H]", "bond_dissociation_enthalpy_kj_per_mol": 405.9}
{"bond": "C-H", "radicals_formed": "CP(C)COC1C[CH]CC1[N+](=O)[O-] + [H]", "bond_dissociation_enthalpy_kj_per_mol": 407.4}
{"bond": "C-H", "radicals_formed": "CP(C)COC1[CH]CCC1[N+](=O)[O-] + [H]", "bond_dissociation_enthalpy_kj_per_mol": 411.1}
{"bond": "C-H", "radicals_formed": "[CH2]P(C)COC1CCCC1[N+](=O)[O-] + [H]", "bond_dissociation_enthalpy_kj_per_mol": 412.1}